Vibrations, calculated (isolated molecules, harmonic):

**O=C(Cc1ccco1)NCc1cccs1, C11H11NO2S**

Harmonic vibrations (cm^-1): 16, 27, 38, 56, 69, 78, 173, 204, 254, 313, 329, 371, 411, 490, 509, 568, 597, 610, 612, 656, 693, 705, 719, 752, 762, 781, 829, 848, 866, 872, 881, 899, 916, 924, 965, 1010, 1031, 1064, 1095, 1098, 1105, 1170, 1182, 1194, 1244, 1249, 1273, 1292, 1323, 1333, 1386, 1398, 1427, 1452, 1474, 1476, 1548, 1555, 1577, 1640, 1743, 3074, 3077, 3127, 3136, 3214, 3227, 3255, 3256, 3268, 3292, 3614
Zero-point energy: 126.8 kcal/mol
Entropy at 298.15 K (vibrations below 60 cm^-1 counted as 60): 497.6 J/(mol K)
Rotational constants (GHz): 1.020, 0.287, 0.252

**O=C(Cc1cccs1)NC[C@@H]1CO1, C9H11NO2S**

Harmonic vibrations (cm^-1): 20, 38, 41, 54, 107, 119, 232, 258, 282, 302, 366, 416, 493, 515, 572, 582, 614, 642, 685, 713, 754, 780, 800, 841, 853, 871, 886, 916, 943, 968, 1009, 1059, 1066, 1094, 1113, 1123, 1162, 1171, 1180, 1203, 1261, 1275, 1294, 1304, 1316, 1395, 1399, 1443, 1479, 1481, 1496, 1535, 1557, 1577, 1756, 3051, 3065, 3118, 3120, 3132, 3139, 3203, 3216, 3225, 3254, 3612
Zero-point energy: 119.4 kcal/mol
Entropy at 298.15 K (vibrations below 60 cm^-1 counted as 60): 469.6 J/(mol K)
Rotational constants (GHz): 1.019, 0.569, 0.448

**O=C(Cc1ccncc1)NCCCl, C9H11ClN2O**

Harmonic vibrations (cm^-1): 11, 23, 44, 54, 87, 142, 214, 242, 317, 327, 375, 383, 451, 484, 511, 603, 630, 652, 679, 694, 762, 816, 842, 878, 888, 924, 942, 982, 986, 1006, 1009, 1070, 1092, 1106, 1138, 1194, 1214, 1237, 1245, 1270, 1274, 1294, 1330, 1348, 1370, 1407, 1446, 1468, 1471, 1488, 1532, 1560, 1609, 1649, 1739, 3068, 3074, 3099, 3116, 3131, 3169, 3173, 3175, 3190, 3193, 3636
Zero-point energy: 120.8 kcal/mol
Entropy at 298.15 K (vibrations below 60 cm^-1 counted as 60): 471.8 J/(mol K)
Rotational constants (GHz): 1.013, 0.444, 0.349

**O=C(Cc1ccncc1)NCS, C8H10N2OS**

Harmonic vibrations (cm^-1): 17, 28, 62, 88, 96, 219, 265, 317, 324, 350, 383, 405, 484, 506, 601, 624, 660, 678, 696, 760, 779, 825, 869, 890, 904, 940, 984, 1007, 1009, 1070, 1092, 1105, 1106, 1193, 1236, 1245, 1257, 1274, 1306, 1328, 1338, 1370, 1446, 1464, 1468, 1532, 1549, 1609, 1648, 1740, 2705, 3067, 3104, 3116, 3169, 3173, 3174, 3190, 3193, 3628
Zero-point energy: 108.2 kcal/mol
Entropy at 298.15 K (vibrations below 60 cm^-1 counted as 60): 453.0 J/(mol K)
Rotational constants (GHz): 1.529, 0.429, 0.383

**O=C(O)CC(=O)NCCO, C5H9NO4**

Harmonic vibrations (cm^-1): 20, 39, 70, 110, 154, 184, 271, 321, 383, 413, 468, 512, 601, 624, 647, 666, 709, 718, 804, 907, 947, 968, 992, 1102, 1115, 1142, 1171, 1234, 1261, 1302, 1308, 1331, 1383, 1402, 1420, 1446, 1480, 1488, 1512, 1607, 1721, 1804, 2996, 3054, 3065, 3083, 3117, 3133, 3566, 3675, 3763
Zero-point energy: 96.1 kcal/mol
Entropy at 298.15 K (vibrations below 60 cm^-1 counted as 60): 425.4 J/(mol K)
Rotational constants (GHz): 3.099, 0.650, 0.573